Isomers (computed, gas phase, 298.15 K, ±0.8 kJ/mol)

**C6H7Br**

| isomer | enthalpy above the lowest of these (kJ/mol) |
| --- | --- |
| CC#C/C(C)=C\Br | 0 |
| CC#C/C(C)=C/Br | 1 |

**C7H10O4S**

| isomer | enthalpy above the lowest of these (kJ/mol) |
| --- | --- |
| C=C[C@@H]1C(=O)OC[C@H]1S(C)(=O)=O | 0 |
| C=C[C@@H]1C(=O)OC[C@@H]1S(C)(=O)=O | 10 |